Tautomers, computed (isolated molecules, 298.15 K, ±0.5 kcal/mol)

tautomer A               tautomer B               ΔH (A to B) (kcal/mol)  ΔG (A to B) (kcal/mol)  B at equilibrium (%)
N=C(O)C1(O)CCC1F         NC(=O)C1(O)CCC1F         -13.2                   -13.6                   >99
CC(O)=NC1CC(C#N)=C(O)O1  CC(=O)NC1CC(C#N)C(=O)O1  -26.5                   -26.8                   >99
CC(O)=NC1CC(C#N)C(=O)O1  CC(=O)NC1CC(C#N)C(=O)O1  -10.9                   -11.4                   >99
C=C(O)NC1CC(C#N)=C(O)O1  CC(=O)NC1CC(C#N)C(=O)O1  -40.5                   -40.9                   >99
CC(=O)NC1CC(C#N)=C(O)O1  CC(=O)NC1CC(C#N)C(=O)O1  -16.7                   -16.6                   >99
COC(O)=CP(C)(C)=O        COC(=O)CP(C)(C)=O        -12.2                   -12.9                   >99
CC(=O)N=CCC(C=O)C(F)F    CC(=O)NC=CC(C=O)C(F)F    -7.3                    -7.0                    >99
CC(=O)N=CCC(=CO)C(F)F    CC(=O)NC=CC(C=O)C(F)F    -10.3                   -10.7                   >99
CC(O)=NC=CC(=CO)C(F)F    CC(=O)NC=CC(C=O)C(F)F    -10.9                   -12.0                   >99
C=C(O)NC=CC(C=O)C(F)F    CC(=O)NC=CC(C=O)C(F)F    -28.1                   -27.8                   >99